Acidities (calculated, gas phase, 298.15 K, machine-learned potential, ±0.02 eV):

OCCn1ccnc1:

ion formed: atom | deprotonation enthalpy (eV)
[O-]CCn1ccnc1: O | 15.710

OCCn1ccnc1O:

[O-]c1nccn1CCO: O | 14.451